Relaxed molecules, calculated positions (Å). Atoms in the order of the SMILES, hydrogens last

**C=C[C@@H](SC#N)[S@](C)=O**

atom x y z
C1 2.215 0.190 1.306
C2 1.282 0.143 0.357
C3 -0.026 0.841 0.490
S4 -0.544 1.840 -0.947
C5 0.064 0.884 -2.198
N6 0.471 0.234 -3.072
S7 -1.375 -0.278 1.074
C8 -1.506 -1.331 -0.369
O9 -2.599 0.549 1.108
H10 3.142 -0.354 1.200
H11 2.078 0.773 2.207
H12 1.443 -0.441 -0.541
H13 0.009 1.576 1.296
H14 -1.807 -0.728 -1.223
H15 -0.564 -1.845 -0.552
H16 -2.285 -2.052 -0.133

Bonds of each atom but hydrogen, with their lengths:
C1: C2 1.332, H10 1.080, H11 1.082
C2: C1 1.332, C3 1.489, H12 1.083
C3: C2 1.489, S4 1.825, S7 1.847, H13 1.091
S4: C3 1.825, C5 1.688
C5: S4 1.688, N6 1.163
N6: C5 1.163
S7: C3 1.847, C8 1.791, O9 1.478
C8: S7 1.791, H14 1.088, H15 1.089, H16 1.087
O9: S7 1.478

Double bonds: C1=C2, S7=O9
Triple bond: C5#N6

C3 [C@@H]: H13, S4, S7 clockwise seen from C2

**COC(=O)[C@@H]1[C@H]2[C@H](C(C)=O)[C@@H]12**

atom x y z
C1 0.696 -2.341 -3.622
O2 0.808 -2.060 -2.222
C3 0.196 -0.931 -1.838
O4 -0.401 -0.200 -2.585
C5 0.356 -0.706 -0.374
C6 -0.793 -0.027 0.304
C7 -0.041 0.552 1.464
C8 -0.653 1.762 2.104
C9 -0.439 1.909 3.584
O10 -1.282 2.566 1.450
C11 0.439 0.727 0.054
H12 -0.349 -2.450 -3.902
H13 1.138 -1.537 -4.204
H14 1.235 -3.269 -3.776
H15 0.924 -1.464 0.152
H16 -1.792 0.168 -0.040
H17 0.502 -0.117 2.126
H18 0.631 1.943 3.799
H19 -0.920 2.814 3.943
H20 -0.842 1.039 4.102
H21 0.587 1.621 -0.521

Bonds of each atom but hydrogen, with their lengths:
C1: O2 1.432, H12 1.087, H13 1.087, H14 1.084
O2: C1 1.432, C3 1.340
C3: O2 1.340, O4 1.204, C5 1.490
O4: C3 1.204
C5: C3 1.490, C6 1.497, C11 1.498, H15 1.083
C6: C5 1.497, C7 1.499, C11 1.466, H16 1.074
C7: C6 1.499, C8 1.499, C11 1.500, H17 1.087
C8: C7 1.499, C9 1.503, O10 1.212
C9: C8 1.503, H18 1.092, H19 1.086, H20 1.090
O10: C8 1.212
C11: C5 1.498, C6 1.466, C7 1.500, H21 1.073

Double bonds: C3=O4, C8=O10

C7 [C@H]: H17, C8, C11 anticlockwise seen from C6